Distorted molecules, calculated positions (Å) and forces (kJ/mol/Å, ±0.9). Atoms in the order of the SMILES, hydrogens last

O=S(=O)(O)OC1CCCCC1:

Energy above the relaxed shape: 141.3 kJ/mol

atom	x (Å)	y (Å)	z (Å)	Fx (kJ/mol/Å)	Fy (kJ/mol/Å)	Fz (kJ/mol/Å)
O1	-1.273	-4.006	-0.171	-82.3	-130.4	-49.4
S2	-0.209	-3.110	-0.201	-215.0	239.4	558.9
O3	0.727	-2.933	-1.162	319.9	-0.4	-373.7
O4	0.645	-3.290	1.185	-245.5	-92.1	66.1
O5	-0.906	-1.695	0.115	54.1	-40.7	-44.6
C6	-0.050	-0.502	0.073	-197.8	143.1	-159.0
C7	-0.145	0.211	-1.389	-223.6	-252.3	107.8
C8	0.561	1.511	-1.353	331.5	-132.7	-209.7
C9	0.094	2.402	-0.337	255.7	43.2	510.4
C10	0.238	1.717	1.147	22.9	209.0	-55.8
C11	-0.577	0.455	1.184	137.5	-141.6	-31.4
H12	-0.065	-3.593	1.875	192.3	76.4	-169.0
H13	0.953	-0.801	0.229	103.3	-20.9	40.0
H14	-1.281	0.385	-1.556	164.4	-39.0	10.9
H15	0.228	-0.545	-2.148	-39.3	110.1	76.4
H16	1.725	1.225	-1.260	-221.4	101.6	0.2
H17	0.450	2.033	-2.298	21.4	-20.5	-47.7
H18	0.682	3.322	-0.247	10.3	-12.4	-34.8
H19	-0.872	2.721	-0.384	-279.0	49.7	-67.3
H20	1.332	1.557	1.324	-86.4	-6.5	-4.7
H21	-0.130	2.459	1.942	51.8	-97.8	-108.6
H22	-1.613	0.706	1.012	-34.3	-26.1	1.9
H23	-0.432	-0.105	2.125	-40.4	40.9	-17.3

CC(=O)C[C@@H]1CC[C@H](c2cccs2)C1:

Energy above the relaxed shape: 51.4 kJ/mol

atom	x (Å)	y (Å)	z (Å)	Fx (kJ/mol/Å)	Fy (kJ/mol/Å)	Fz (kJ/mol/Å)
C1	3.643	2.713	1.850	-1.3	0.9	-2.3
C2	2.183	2.374	1.692	-5.0	0.8	2.2
O3	1.348	2.756	2.483	4.9	-1.7	-4.3
C4	1.817	1.541	0.480	1.4	2.4	4.0
C5	0.386	1.043	0.481	4.5	1.9	0.8
C6	0.064	0.059	1.624	1.5	0.2	4.0
C7	-0.966	-0.939	1.051	13.4	13.9	21.7
C8	-1.287	-0.437	-0.373	132.0	131.3	144.2
C9	-1.647	-1.477	-1.259	-581.9	-189.5	-365.3
C10	-3.011	-1.609	-1.882	290.6	-2.3	112.2
C11	-3.141	-2.749	-2.724	13.9	68.7	54.5
C12	-1.991	-3.482	-2.783	21.2	9.2	13.7
S13	-0.753	-2.787	-1.824	83.1	-58.2	-6.9
C14	0.007	0.270	-0.779	15.4	28.0	21.2
H15	4.219	1.798	1.991	0.4	-0.6	0.7
H16	4.017	3.191	0.945	0.5	-0.5	0.2
H17	3.782	3.370	2.702	0.3	1.0	1.5
H18	2.013	2.163	-0.400	0.2	0.0	-1.3
H19	2.518	0.702	0.411	-0.8	-0.6	0.8
H20	-0.277	1.906	0.572	-0.2	0.5	0.0
H21	0.972	-0.467	1.925	-0.1	0.5	0.3
H22	-0.302	0.587	2.500	0.8	0.1	0.5
H23	-1.868	-1.016	1.656	-1.0	-0.3	-0.6
H24	-0.538	-1.941	0.986	-1.5	4.0	-0.4
H25	-2.078	0.317	-0.310	-4.7	-17.6	-13.8
H26	-3.803	-0.898	-1.697	8.9	5.7	7.3
H27	-4.041	-3.011	-3.256	-2.2	2.2	0.1
H28	-1.803	-4.384	-3.340	8.8	2.3	4.9
H29	-0.112	0.900	-1.660	-1.7	-1.2	-0.1
H30	0.775	-0.478	-1.003	-1.6	-0.8	0.5